Calculated bond lengths and angles of COC(=O)C/C=C/c1cccc(S)c1 (isolated molecules, atoms numbered as in the SMILES, hydrogens last)

| bond | length (Å) |
| --- | --- |
| C1-O2 | 1.433 |
| O2-C3 | 1.342 |
| C3=O4 | 1.204 |
| C3-C5 | 1.509 |
| C5-C6 | 1.493 |
| C6=C7 | 1.336 |
| C7-C8 | 1.468 |
| C8:C9 | 1.396 |
| C9:C10 | 1.390 |
| C10:C11 | 1.386 |
| C11:C12 | 1.397 |
| C12-S13 | 1.763 |
| C12:C14 | 1.389 |
| C14:C8 | 1.399 |
| C1-H15 | 1.086 |
| C1-H16 | 1.083 |
| C1-H17 | 1.087 |
| C5-H18 | 1.088 |
| C5-H19 | 1.095 |
| C6-H20 | 1.082 |
| C7-H21 | 1.086 |
| C9-H22 | 1.082 |
| C10-H23 | 1.081 |
| C11-H24 | 1.081 |
| S13-H25 | 1.336 |
| C14-H26 | 1.081 |

| angle | value (degrees) |
| --- | --- |
| C1-O2-C3 | 114.4 |
| O2-C3-O4 | 123.6 |
| O2-C3-C5 | 111.0 |
| O4-C3-C5 | 125.3 |
| C3-C5-C6 | 112.2 |
| C5-C6-C7 | 123.0 |
| C6-C7-C8 | 126.3 |
| C7-C8-C9 | 118.9 |
| C7-C8-C14 | 122.3 |
| C9-C8-C14 | 118.8 |
| C8-C9-C10 | 120.5 |
| C9-C10-C11 | 120.4 |
| C10-C11-C12 | 119.5 |
| C11-C12-S13 | 117.3 |